Enthalpies of isomers, calculated (isolated molecules, 298.15 K)

C11H12N2 (±1 kJ/mol):

isomer: ΔH relative to the lowest isomer listed (kJ/mol)
C#CC/C=N/Cc1ccc(N)cc1: 0.0
C#CC/C=N\Cc1ccc(N)cc1: 12.7

C11H15BrFN3O2S2 (±1.3 kJ/mol):

CC[C@@]1(CF)OC[C@H](NC(=O)c2cnsn2)C[C@@H](Br)S1: 0.0
CC[C@@]1(CF)OC[C@@H](NC(=O)c2cnsn2)C[C@H](Br)S1: 6.4
CC[C@@]1(CF)OC[C@@H](NC(=O)c2cnsn2)C[C@@H](Br)S1: 7.4
CC[C@@]1(CF)OC[C@H](NC(=O)c2cnsn2)C[C@H](Br)S1: 11.3

C4H4N4O3 (±2 kJ/mol):

O=C(O)NC(=O)n1nccn1: 0.0
O=C(O)c1nc(/C=N/O)n[nH]1: 154.3
NC(=O)c1cc([N+](=O)[O-])n[nH]1: 286.5
CC(=O)c1nc([N+](=O)[O-])n[nH]1: 338.2
O=[N+]([O-])[C@@H](O)c1nccnn1: 422.3
O=[N+]([O-])[C@@H](O)c1ccnnn1: 483.9

C4H6ClNO2 (±0.8 kJ/mol):

O=[N+]([O-])[C@@H]1C[C@H]1CCl: 0.0
O=[N+]([O-])[C@@H]1C[C@@H]1CCl: 4.6

C8H14OS (±0.8 kJ/mol):

CS[C@@H]1CCC[C@H]1C(C)=O: 0.0
CS[C@@H]1CCC[C@@H]1C(C)=O: 6.2

C11H14O2S (±3 kJ/mol):

CC(=O)Cc1cccc(C[S@@](C)=O)c1: 0.0
C=CCc1cccc(CS(C)(=O)=O)c1: 19.0
C=CCCc1cccc(S(C)(=O)=O)c1: 30.9
CS(=O)(=O)Cc1cccc(C2CC2)c1: 39.5
CS(=O)(=O)c1cccc(CC2CC2)c1: 57.7

C9H14O4 (±1 kJ/mol):

COC(=O)[C@@H]1C[C@H](OC)CCC1=O: 0.0
COC(=O)[C@@H]1C[C@@H](OC)CCC1=O: 5.6

C5H6N2OS (±1.7 kJ/mol):

CSc1cnc(O)nc1: 0.0
CSc1cnc(O)cn1: 16.8
OCc1cnc(S)nc1: 40.7
OCc1cnc(S)cn1: 50.6
COc1cnc(S)cn1: 61.1